Tautomeric equilibria (calculated, gas phase, 298.15 K, from a machine-learned potential, ±0.4 kcal/mol):

tautomer A: tautomer B, ΔH (A to B) (kcal/mol), ΔG (A to B) (kcal/mol)
O=C1NCC1CCO: OCCC1=C(O)NC1, 29.3, 29.4
O=C1NCC1CCO: OCCC1CN=C1O, 17.3, 17.5